Calculated positions (Å) and forces (meV/Å, ±9), one bond to hydrogen stretched or pressed. Atoms in the order of the SMILES, hydrogens last

molecule	bond	relaxed length (Å)	length (Å)	force on H, away from its neighbour (meV/Å)	energy above the relaxed shape (meV)
N[C@@H]1C[C@@H]1/C=C\c1ccc(Cl)cc1	C13–H25	1.080	0.994	3966	159

N[C@@H]1C[C@@H]1/C=C\c1ccc(Cl)cc1

atom	x (Å)	y (Å)	z (Å)	Fx (meV/Å)	Fy (meV/Å)	Fz (meV/Å)
N1	0.117	-1.843	-3.504	-4	5	23
C2	-0.826	-1.678	-2.432	-6	-9	-22
C3	-1.503	-0.351	-2.336	6	-20	14
C4	-0.461	-0.742	-1.302	-1	34	8
C5	0.847	-0.068	-1.295	-18	-4	8
C6	1.414	0.557	-0.251	22	8	2
C7	0.830	0.772	1.080	14	0	76
C8	1.660	0.762	2.206	28	4	26
C9	1.153	0.961	3.483	27	-8	-6
C10	-0.207	1.187	3.641	-22	5	14
Cl11	-0.855	1.432	5.228	4	4	9
C12	-1.054	1.232	2.542	46	-6	29
C13	-0.531	1.029	1.271	2301	-250	3024
H14	0.734	-2.624	-3.325	2	5	-2
H15	-0.365	-2.026	-4.373	2	-7	-8
H16	-1.415	-2.537	-2.133	-2	-3	1
H17	-2.537	-0.312	-2.027	8	-1	1
H18	-1.197	0.389	-3.059	0	14	-10
H19	-0.853	-1.023	-0.335	2	3	2
H20	1.402	-0.121	-2.223	6	-3	-13
H21	2.422	0.934	-0.382	-13	-2	0
H22	2.721	0.589	2.080	5	-4	-4
H23	1.800	0.944	4.348	-13	-4	-19
H24	-2.106	1.433	2.682	11	2	-5
H25	-1.134	1.094	0.484	-2405	240	-3145